Isomers, computed (isolated molecules, 298.15 K)

C6H5ClN4O3 (±3 kJ/mol)

isomer: ΔH relative to the lowest isomer listed (kJ/mol)
CC(=O)Oc1nnc(/C=N/O)c(Cl)n1: 0
Cn1nc([N+](=O)[O-])c(NO)c1C#CCl: 425

C15H12N4O2S (±1.3 kJ/mol)

C#Cc1cc(/C(=C\C(=O)Nc2csc(N)c2)C(N)=O)ccn1: 3
C#Cc1cc(/C(=C/C(=O)Nc2csc(N)c2)C(N)=O)ccn1: 0

C12H21N5O (±3 kJ/mol)

C1CC[C@@H]2NCCC[C@H]2C[C@H](Oc2nnn[nH]2)C1: 232
CN[C@@H]1CCC[C@@H]2C[C@H]([C@@H](O)n3cnnn3)C[C@@H]21: 208
CO[C@@H]1c2nn[nH]c2[C@H]2C[C@@H](NN)CCCC[C@H]21: 354
CN(CCO[C@@H]1CN[C@H]1N(C)C)c1cccnn1: 383
CC(C)Nc1ncc(NC(=O)NC2CCCC2)[nH]1: 0
CC(C)[C@@]1(CC(=O)n2cncn2)CCN[C@@H](N)C1: 95
CC(C)(C)[C@@H]1CNCC[C@H]1NC(=O)n1cnnc1: 94
CN(C)[C@@]12CCC[C@]1(CNc1c[nH]nn1)C[C@@H]2O: 289

C4H5F3N2O (±0.8 kJ/mol)

NCC(=O)/N=C/C(F)(F)F: 0
NCC(=O)/N=C\C(F)(F)F: 7